Geometry and vibrations, computed (gas phase, Å, at the energy minimum)

CC(=O)NC[C@H](N)CC#N, C6H11N3O

Harmonic vibrations (cm^-1): 37, 60, 66, 81, 109, 142, 240, 257, 287, 361, 373, 398, 428, 478, 536, 604, 635, 690, 816, 867, 894, 930, 950, 986, 1018, 1060, 1084, 1133, 1160, 1191, 1269, 1276, 1301, 1334, 1387, 1406, 1414, 1422, 1459, 1472, 1480, 1495, 1551, 1661, 1747, 2294, 3059, 3060, 3073, 3076, 3121, 3134, 3146, 3148, 3493, 3577, 3664
Zero-point energy: 110.6 kcal/mol
Entropy at 298.15 K (vibrations below 60 cm^-1 counted as 60): 447.0 J/(mol K)
Rotational constants (GHz): 2.362, 0.718, 0.641

21
CC(=O)NC[C@H](N)CC#N C6H11N3O
O 1.41 1.51 0.92
H 0.59 -1.66 -1.91
H -0.18 0.55 -2.30
H 2.00 -1.24 0.09
N -0.43 1.16 -0.34
H -1.35 -2.53 -0.96
H -1.37 1.43 -0.52
H -0.54 2.33 2.58
C 0.96 -1.52 0.20
N -1.25 -1.52 -1.00
H -0.12 3.66 1.51
C 0.23 1.74 0.69
C 0.86 -2.96 0.45
H 1.31 0.66 -1.34
C 0.26 0.35 -1.33
H -1.67 -1.15 -0.15
H 0.57 -0.99 1.07
C -0.58 2.68 1.55
H -1.62 2.75 1.24
C 0.15 -1.15 -1.06
N 0.74 -4.10 0.60

CC(=O)NC[C@H](N)CC(N)=O, C6H13N3O2

Harmonic vibrations (cm^-1): 41, 56, 81, 93, 121, 151, 216, 257, 258, 281, 368, 394, 430, 479, 538, 545, 561, 617, 651, 664, 695, 764, 813, 860, 886, 941, 950, 1005, 1020, 1050, 1062, 1106, 1129, 1173, 1223, 1229, 1280, 1306, 1341, 1366, 1404, 1408, 1414, 1430, 1473, 1481, 1484, 1497, 1574, 1632, 1662, 1729, 1746, 3006, 3057, 3060, 3067, 3121, 3124, 3140, 3150, 3476, 3494, 3589, 3618, 3666
Zero-point energy: 129.4 kcal/mol
Entropy at 298.15 K (vibrations below 60 cm^-1 counted as 60): 455.3 J/(mol K)
Rotational constants (GHz): 1.457, 0.914, 0.742

24
CC(=O)NC[C@H](N)CC(N)=O C6H13N3O2
H -0.16 1.60 -0.51
H 0.92 -2.54 1.14
H -1.52 -1.41 0.65
N 0.53 0.90 -0.75
C 1.51 0.54 0.26
H -0.39 -0.74 2.87
N -2.05 -0.56 0.84
H -0.19 1.13 -3.72
N 0.61 -1.74 0.61
H -1.26 -0.15 -3.17
H -2.77 -0.30 0.19
C 1.03 -0.50 1.27
C -0.67 0.70 -2.84
H 0.23 0.91 2.72
C 0.40 0.21 -1.90
H -1.32 1.45 -2.39
H 2.38 0.14 -0.27
H 1.02 -1.80 -0.32
C -1.34 0.46 1.38
H 1.88 -0.67 1.94
O 1.12 -0.74 -2.18
H 1.80 1.44 0.79
C -0.11 0.04 2.16
O -1.66 1.64 1.25

CC(=O)NC[C@H](N)CCl, C5H11ClN2O

Harmonic vibrations (cm^-1): 39, 55, 68, 86, 124, 196, 257, 272, 303, 362, 429, 446, 496, 607, 629, 658, 781, 848, 863, 896, 953, 1014, 1020, 1042, 1060, 1125, 1154, 1186, 1260, 1280, 1291, 1310, 1371, 1399, 1410, 1432, 1477, 1479, 1487, 1496, 1556, 1661, 1745, 2996, 3050, 3057, 3104, 3131, 3136, 3157, 3172, 3499, 3580, 3647
Zero-point energy: 106.0 kcal/mol
Entropy at 298.15 K (vibrations below 60 cm^-1 counted as 60): 435.5 J/(mol K)
Rotational constants (GHz): 2.216, 0.700, 0.627

20
CC(=O)NC[C@H](N)CCl C5H11ClN2O
H -2.34 0.98 -0.76
H -0.86 -1.29 0.60
C 2.78 -0.99 0.32
H 2.77 -2.07 0.42
H 3.71 -0.71 -0.17
C -1.63 -0.88 -0.04
Cl -3.20 -1.34 0.69
H 1.09 0.86 0.77
H -2.25 0.85 1.74
C 1.64 -0.58 -0.57
H -0.17 2.08 -0.96
N -1.48 1.21 1.19
C -1.51 0.62 -0.15
H 2.75 -0.53 1.30
C -0.22 1.00 -0.87
H -1.59 -1.35 -1.02
H -1.62 2.21 1.13
N 0.96 0.53 -0.17
O 1.36 -1.18 -1.59
H -0.19 0.56 -1.86

CC(=O)NC[C@H](N)CN(C)C, C7H17N3O

Harmonic vibrations (cm^-1): 23, 44, 55, 73, 83, 117, 170, 217, 251, 255, 268, 292, 294, 366, 405, 435, 454, 495, 526, 577, 638, 657, 864, 872, 924, 938, 982, 1004, 1022, 1060, 1063, 1069, 1105, 1124, 1149, 1168, 1192, 1208, 1221, 1266, 1301, 1310, 1326, 1340, 1390, 1408, 1413, 1435, 1446, 1471, 1482, 1492, 1493, 1495, 1506, 1510, 1519, 1520, 1550, 1667, 1739, 2925, 2944, 2948, 2994, 3042, 3058, 3060, 3079, 3088, 3111, 3126, 3132, 3143, 3148, 3468, 3554, 3631
Zero-point energy: 157.5 kcal/mol
Entropy at 298.15 K (vibrations below 60 cm^-1 counted as 60): 488.7 J/(mol K)
Rotational constants (GHz): 2.866, 0.390, 0.378

28
CC(=O)NC[C@H](N)CN(C)C C7H17N3O
H 3.87 0.16 -2.54
H -4.59 0.74 2.41
C -2.75 -0.31 2.22
H 3.47 -1.25 -1.55
H -0.33 0.99 -0.36
H 1.03 2.12 -1.55
H -0.27 -1.56 1.29
C 3.45 -0.16 -1.59
C -4.25 -0.23 2.04
H -2.48 -0.54 0.19
H -4.71 -1.00 2.65
N 2.08 0.31 -1.47
H -0.21 0.08 1.93
H 2.47 2.05 -2.54
O -2.24 -0.25 3.33
N -2.03 -0.42 1.09
C 1.50 -0.14 -0.21
C -0.02 -0.05 -0.22
C 2.05 1.76 -1.59
H 2.62 2.25 -0.78
H -0.23 -0.54 -2.18
C -0.59 -0.52 1.11
H 1.78 -1.18 -0.06
H -0.41 -1.80 -1.18
H 4.10 0.23 -0.78
H -4.56 -0.35 1.00
N -0.65 -0.82 -1.30
H 1.90 0.44 0.64

CC(=O)OC[C@H](N)CC#N, C6H10N2O2

Harmonic vibrations (cm^-1): 45, 49, 70, 78, 110, 146, 228, 282, 322, 340, 374, 408, 429, 509, 565, 615, 672, 837, 860, 877, 926, 979, 1001, 1038, 1073, 1091, 1105, 1167, 1223, 1262, 1286, 1296, 1334, 1367, 1409, 1429, 1439, 1471, 1480, 1488, 1494, 1670, 1806, 2296, 3017, 3064, 3068, 3083, 3122, 3142, 3146, 3185, 3498, 3580
Zero-point energy: 102.7 kcal/mol
Entropy at 298.15 K (vibrations below 60 cm^-1 counted as 60): 443.9 J/(mol K)
Rotational constants (GHz): 2.379, 0.678, 0.609

20
CC(=O)OC[C@H](N)CC#N C6H10N2O2
C 0.82 -1.34 -1.03
N 3.31 -2.15 -1.04
H 0.37 -1.58 -2.00
H -0.74 1.70 -0.72
H -1.23 0.26 -1.63
O -0.55 1.76 1.62
C 0.76 0.17 -0.82
C -0.69 0.62 -0.76
H -1.78 0.64 3.57
H 2.33 0.51 -2.08
H 1.23 0.41 0.14
C 2.20 -1.82 -1.03
N 1.38 0.84 -1.95
C -1.20 0.75 1.53
H 0.27 -1.86 -0.25
O -1.36 0.06 0.38
H -1.61 -0.94 2.76
H 1.44 1.84 -1.77
C -1.95 0.09 2.65
H -3.01 0.06 2.42

CC(=O)OC[C@H](N)CC(F)(F)F, C6H10F3NO2

Harmonic vibrations (cm^-1): 30, 43, 48, 67, 93, 116, 176, 211, 242, 291, 306, 328, 380, 446, 479, 511, 542, 589, 606, 640, 681, 851, 860, 902, 917, 958, 994, 1040, 1058, 1074, 1090, 1145, 1174, 1201, 1257, 1278, 1289, 1301, 1318, 1343, 1401, 1410, 1422, 1462, 1476, 1481, 1489, 1506, 1662, 1806, 2998, 3061, 3067, 3072, 3119, 3132, 3142, 3183, 3521, 3607
Zero-point energy: 107.1 kcal/mol
Entropy at 298.15 K (vibrations below 60 cm^-1 counted as 60): 479.6 J/(mol K)
Rotational constants (GHz): 2.483, 0.338, 0.324

22
CC(=O)OC[C@H](N)CC(F)(F)F C6H10F3NO2
C -0.29 -0.75 -0.01
F -1.29 3.41 -0.99
H 2.45 -1.92 2.61
H -0.37 -1.37 -0.90
F -0.55 2.40 -2.74
H -1.78 0.31 -1.84
H 0.58 0.89 -1.03
N -0.17 1.48 0.89
H 2.48 -3.60 2.01
H -0.10 2.47 0.70
C -1.52 2.38 -1.81
H 3.21 -2.27 1.07
H -1.12 -0.98 0.66
C 1.09 -2.34 1.03
F -2.67 2.62 -2.44
C -0.26 0.72 -0.35
C 2.39 -2.56 1.73
H -2.38 1.10 -0.37
H 0.67 1.21 1.38
O 0.26 -3.18 0.81
O 0.94 -1.05 0.66
C -1.56 1.06 -1.08